## Geometry, calculated (gas phase, Å, at the energy minimum)

27
C8H18O
C 1.8294 1.3477 1.7880
C -1.7154 -1.2343 -0.8550
C 0.0178 0.0859 0.5222
H -1.6453 -1.6683 -2.9728
O 1.3971 -1.8626 0.5453
H -2.7697 -0.3829 -2.5444
H -0.5048 -1.8169 1.3770
H -3.1886 -2.0644 -2.2199
H 1.0775 1.7284 2.4836
C 0.8016 2.3770 -0.2285
H 0.4838 2.2512 -1.2611
H 2.6063 2.1064 1.6944
H 2.2873 0.4645 2.2288
H -2.4605 -0.9265 -0.1155
C 0.3795 -1.1834 1.2756
C 1.2073 1.0581 0.4248
H 0.7270 -0.9414 2.2818
H -0.7653 0.5774 1.1157
C -2.3702 -1.3458 -2.2248
H 1.9671 0.5812 -0.1997
H -1.3573 -2.2187 -0.5499
H -0.0185 2.8418 0.3243
H -0.9163 0.6847 -1.3185
H 1.6122 -2.6727 1.0087
C -0.5616 -0.2390 -0.8586
H 1.6398 3.0738 -0.2253
H 0.2396 -0.6213 -1.4963
SMILES: CCC[C@@H](CO)C(C)C